**Bonds broken and formed, computed (gas phase, 298.15 K, bond dissociation enthalpies in kJ/mol, machine-learned potential, ±2 kJ/mol)**

CCc1cc2ccc(F)cc2o1 + ClCl → CC(Cl)c1cc2ccc(F)cc2o1 + Cl: ΔH -118.6 kJ/mol
  broken: C-H in CCc1cc2ccc(F)cc2o1 351.3, Cl-Cl in ClCl 242.0
  formed: C-Cl in CC(Cl)c1cc2ccc(F)cc2o1 280.8, H-Cl in Cl 431.1

CCc1cc2ccc(N(C)C)cc2o1 + S → CCS + CN(C)c1ccc2ccoc2c1: ΔH 38.5 kJ/mol
  broken: C-C in CCc1cc2ccc(N(C)C)cc2o1 468.8, S-H in S 380.5
  formed: C-S in CCS 310.7, C-H in CN(C)c1ccc2ccoc2c1 500.1

CCc1cc2ccc(O)cc2o1 + ClCl → Cl + CCc1cc2c(Cl)cc(O)cc2o1: ΔH -123.7 kJ/mol
  broken: H-C in CCc1cc2ccc(O)cc2o1 474.3, Cl-Cl in ClCl 242.0
  formed: H-Cl in Cl 431.1, C-Cl in CCc1cc2c(Cl)cc(O)cc2o1 408.9